Conformers, calculated (gas phase, atoms numbered as in the SMILES, hydrogens last, ±0.4 kJ/mol)

**CC(C)c1ccc([C@H](C)c2ncc[nH]2)cc1**

conformer: shape | ΔE (kJ/mol)
1: C1-C2-C4-C5 -118°; C6-C7-C8-C9 -113°; C7-C8-C10-N11 153° | 0.0
2: C1-C2-C4-C5 62°; C6-C7-C8-C9 -119°; C7-C8-C10-N11 156° | 0.3
3: C1-C2-C4-C5 63°; C6-C7-C8-C9 -158°; C7-C8-C10-N11 -172° | 2.4

**CCOC(=O)Cc1nnc(Br)[nH]1**

1: C1-C2-O3-C4 178°; C2-O3-C4-O5 1°; O3-C4-C6-C7 -158°; C4-C6-C7-N8 155°; hydrogen bond N12-H···O5 2.13 Å | 0.0
2: C1-C2-O3-C4 -84°; C2-O3-C4-O5 0°; O3-C4-C6-C7 -158°; C4-C6-C7-N8 153°; hydrogen bond N12-H···O5 2.15 Å | 0.5
3: C1-C2-O3-C4 -82°; C2-O3-C4-O5 -1°; O3-C4-C6-C7 -151°; C4-C6-C7-N8 150°; hydrogen bond N12-H···O5 2.15 Å | 0.6
4: C1-C2-O3-C4 -82°; C2-O3-C4-O5 -2°; O3-C4-C6-C7 155°; C4-C6-C7-N8 -154°; hydrogen bond N12-H···O5 2.13 Å | 0.6
5: C1-C2-O3-C4 -82°; C2-O3-C4-O5 -3°; O3-C4-C6-C7 -56°; C4-C6-C7-N8 -131° | 10.4

**C#Cc1ccc2cccc(CC)c2c1**

conformer: shape; ΔE (kJ/mol)
1: C9-C10-C11-C12 100°; 0.0
2: C9-C10-C11-C12 0°; 1.9

**CCNC(=O)Cc1ccccc1**

conformer: shape | ΔE (kJ/mol)
1: C1-C2-N3-C4 82°; C2-N3-C4-O5 3°; N3-C4-C6-C7 6°; C4-C6-C7-C8 -88° | 0.0
2: C1-C2-N3-C4 -83°; C2-N3-C4-O5 -2°; N3-C4-C6-C7 -11°; C4-C6-C7-C8 -86° | 0.0
3: C1-C2-N3-C4 80°; C2-N3-C4-O5 2°; N3-C4-C6-C7 -4°; C4-C6-C7-C8 -92° | 0.1
4: C1-C2-N3-C4 -80°; C2-N3-C4-O5 -8°; N3-C4-C6-C7 -92°; C4-C6-C7-C8 121° | 4.4

**c1nnc2c(n1)S[C@H]1NCC[C@H]1C2**

conformer: shape; ΔE (kJ/mol)
1: differs in other angles; 0.0
2: differs in other angles; 0.6
3: differs in other angles; 2.3
4: differs in other angles; 6.1

**Cc1cncc(C=O)c1**

1: C5-C6-C7-O8 180°; 0.0
2: C5-C6-C7-O8 0°; 3.5